# Computed conformers (gas phase, atoms numbered as in the SMILES, hydrogens last, machine-learned potential, ±0.1 kcal/mol)

## CC(=O)C[C@@H]1C(=O)OC[C@H]1c1ccc(F)cc1

| conformer | shape | ΔE (kcal/mol) |
| --- | --- | --- |
| 1 | C1-C2-C4-C5 -168°; C2-C4-C5-C6 54°; C9-C10-C11-C12 59° | 0.00 |
| 2 | C1-C2-C4-C5 -111°; C2-C4-C5-C6 61°; C9-C10-C11-C12 -130° | 0.16 |
| 3 | C1-C2-C4-C5 135°; C2-C4-C5-C6 -77°; C9-C10-C11-C12 107° | 0.49 |
| 4 | C1-C2-C4-C5 71°; C2-C4-C5-C6 175°; C9-C10-C11-C12 56° | 0.81 |
| 5 | C1-C2-C4-C5 -176°; C2-C4-C5-C6 59°; C9-C10-C11-C12 -130° | 0.94 |

## CC(=O)C[C@@H]1COC(=O)[C@H]1B(O)O

| conformer | shape | ΔE (kcal/mol) |
| --- | --- | --- |
| 1 | C1-C2-C4-C5 -171°; C2-C4-C5-C6 -65°; C8-C10-B11-O12 -22°; C10-B11-O12-H23 4°; C10-B11-O13-H24 179°; hydrogen bond O12-H···O9 1.94 Å | 0.00 |
| 2 | C1-C2-C4-C5 -178°; C2-C4-C5-C6 -65°; C8-C10-B11-O12 -22°; C10-B11-O12-H23 4°; C10-B11-O13-H24 180°; hydrogen bond O12-H···O9 1.94 Å | 0.00 |
| 3 | C1-C2-C4-C5 -172°; C2-C4-C5-C6 -168°; C8-C10-B11-O12 150°; C10-B11-O12-H23 6°; C10-B11-O13-H24 5°; hydrogen bond O12-H···O3 1.82 Å; hydrogen bond O13-H···O9 1.95 Å | 2.10 |
| 4 | C1-C2-C4-C5 180°; C2-C4-C5-C6 -178°; C8-C10-B11-O12 -113°; C10-B11-O12-H23 179°; C10-B11-O13-H24 180° | 7.78 |

## CC(=O)C[C@@H]1COC(=O)[C@@H]1CO

| conformer | shape | ΔE (kcal/mol) |
| --- | --- | --- |
| 1 | C1-C2-C4-C5 178°; C2-C4-C5-C6 -71°; C8-C10-C11-O12 -47°; C10-C11-O12-H24 68°; hydrogen bond O12-H···O9 2.26 Å | 0.00 |
| 2 | C1-C2-C4-C5 177°; C2-C4-C5-C6 -70°; C8-C10-C11-O12 66°; C10-C11-O12-H24 -58°; hydrogen bond O12-H···O9 2.12 Å | 0.14 |
| 3 | C1-C2-C4-C5 178°; C2-C4-C5-C6 -175°; C8-C10-C11-O12 -59°; C10-C11-O12-H24 85° | 0.96 |
| 4 | C1-C2-C4-C5 -180°; C2-C4-C5-C6 -70°; C8-C10-C11-O12 -177°; C10-C11-O12-H24 -170° | 1.63 |
| 5 | C1-C2-C4-C5 -97°; C2-C4-C5-C6 -71°; C8-C10-C11-O12 66°; C10-C11-O12-H24 -58°; hydrogen bond O12-H···O9 2.11 Å | 2.19 |